**Computed tautomeric equilibria (isolated molecules, 298.15 K, ±0.016 eV)**

tautomer A: tautomer B, ΔH (A to B) (eV), ΔG (A to B) (eV), B at equilibrium (%)
- Nc1ncccc1O: NC1=NC=CCC1=O, 0.641, 0.600, <1
- Nc1ncccc1O: N=C1NC=CCC1=O, 0.753, 0.713, <1
- Nc1ncccc1O: N=c1[nH]cccc1O, 0.393, 0.409, <1